## Calculated effects of one substituent (gas phase, 298.15 K, ±2 kJ/mol)

### Bond dissociation enthalpy

substituent	molecule	product	bond dissociation enthalpy (kJ/mol)
H	CC(C)c1ccncc1	CC(C)c1c[c]ncc1 + [H]	448.0
cyclopropyl	CC(C)c1ccncc1C1CC1	CC(C)c1c[c]ncc1C1CC1 + [H]	448.7
isopropyl	CC(C)c1ccncc1C(C)C	CC(C)c1c[c]ncc1C(C)C + [H]	449.0
aminomethyl	CC(C)c1ccncc1CN	CC(C)c1c[c]ncc1CN + [H]	449.3
hydroxymethyl	CC(C)c1ccncc1CO	CC(C)c1c[c]ncc1CO + [H]	449.6
benzyl	CC(C)c1ccncc1Cc1ccccc1	CC(C)c1c[c]ncc1Cc1ccccc1 + [H]	449.6
tert-butyl	CC(C)c1ccncc1C(C)(C)C	CC(C)c1c[c]ncc1C(C)(C)C + [H]	449.7
methyl	Cc1cnccc1C(C)C	Cc1cn[c]cc1C(C)C + [H]	449.7
ethyl	CCc1cnccc1C(C)C	CCc1cn[c]cc1C(C)C + [H]	449.7
methylthio	CSc1cnccc1C(C)C	CSc1cn[c]cc1C(C)C + [H]	449.8
vinyl	C=Cc1cnccc1C(C)C	C=Cc1cn[c]cc1C(C)C + [H]	449.9
phenyl	CC(C)c1ccncc1-c1ccccc1	CC(C)c1c[c]ncc1-c1ccccc1 + [H]	450.0
methoxycarbonyl	COC(=O)c1cnccc1C(C)C	COC(=O)c1cn[c]cc1C(C)C + [H]	450.0
carboxy	CC(C)c1ccncc1C(=O)O	CC(C)c1c[c]ncc1C(=O)O + [H]	450.1
formyl	CC(C)c1ccncc1C=O	CC(C)c1c[c]ncc1C=O + [H]	450.1
acetyl	CC(=O)c1cnccc1C(C)C	CC(=O)c1cn[c]cc1C(C)C + [H]	450.2
carbamoyl	CC(C)c1ccncc1C(N)=O	CC(C)c1c[c]ncc1C(N)=O + [H]	450.3
dimethylamino	CC(C)c1ccncc1N(C)C	CC(C)c1c[c]ncc1N(C)C + [H]	450.4
mercapto	CC(C)c1ccncc1S	CC(C)c1c[c]ncc1S + [H]	450.4
bromo	CC(C)c1ccncc1Br	CC(C)c1c[c]ncc1Br + [H]	450.6
methylsulfonyl	CC(C)c1ccncc1S(C)(=O)=O	CC(C)c1c[c]ncc1S(C)(=O)=O + [H]	450.8
ethynyl	C#Cc1cnccc1C(C)C	C#Cc1cn[c]cc1C(C)C + [H]	450.9
trifluoromethyl	CC(C)c1ccncc1C(F)(F)F	CC(C)c1c[c]ncc1C(F)(F)F + [H]	451.1
methoxy	COc1cnccc1C(C)C	COc1cn[c]cc1C(C)C + [H]	451.3
cyano	CC(C)c1ccncc1C#N	CC(C)c1c[c]ncc1C#N + [H]	452.1
acetamido	CC(=O)Nc1cnccc1C(C)C	CC(=O)Nc1cn[c]cc1C(C)C + [H]	452.1
acetoxy	CC(=O)Oc1cnccc1C(C)C	CC(=O)Oc1cn[c]cc1C(C)C + [H]	452.6
amino	CC(C)c1ccncc1N	CC(C)c1c[c]ncc1N + [H]	452.9
chloro	CC(C)c1ccncc1Cl	CC(C)c1c[c]ncc1Cl + [H]	453.0
fluoro	CC(C)c1ccncc1F	CC(C)c1c[c]ncc1F + [H]	453.5
hydroxy	CC(C)c1ccncc1O	CC(C)c1c[c]ncc1O + [H]	453.6
nitro	CC(C)c1ccncc1[N+](=O)[O-]	CC(C)c1c[c]ncc1[N+](=O)[O-] + [H]	453.6

substituent	molecule	product	bond dissociation enthalpy (kJ/mol)
hydroxy	OCC(CO)c1ccncc1	O[CH]C(CO)c1ccncc1 + [H]	395.8
chloromethyl	OCC(CCCl)c1ccncc1	O[CH]C(CCCl)c1ccncc1 + [H]	396.8
H	CC(CO)c1ccncc1	CC([CH]O)c1ccncc1 + [H]	398.0
acetyl	CC(=O)CC(CO)c1ccncc1	CC(=O)CC([CH]O)c1ccncc1 + [H]	398.8
methylsulfonyl	CS(=O)(=O)CC(CO)c1ccncc1	CS(=O)(=O)CC([CH]O)c1ccncc1 + [H]	399.1
carboxymethyl	O=C(O)CCC(CO)c1ccncc1	O=C(O)CCC([CH]O)c1ccncc1 + [H]	399.7
nitro	O=[N+]([O-])CC(CO)c1ccncc1	O=[N+]([O-])CC([CH]O)c1ccncc1 + [H]	399.7

### Proton affinity

substituent	molecule	product	proton affinity (kJ/mol)
nitro	CC(C)c1csc([N+](=O)[O-])n1	CC(C)c1csc([N+](=O)[O-])[nH+]1	865.0
cyano	CC(C)c1csc(C#N)n1	CC(C)c1csc(C#N)[nH+]1	870.2
fluoro	CC(C)c1csc(F)n1	CC(C)c1csc(F)[nH+]1	883.4
trifluoromethyl	CC(C)c1csc(C(F)(F)F)n1	CC(C)c1csc(C(F)(F)F)[nH+]1	886.1
methylsulfonyl	CC(C)c1csc(S(C)(=O)=O)n1	CC(C)c1csc(S(C)(=O)=O)[nH+]1	898.0
formyl	CC(C)c1csc(C=O)n1	CC(C)c1csc(C=O)[nH+]1	900.1
chloro	CC(C)c1csc(Cl)n1	CC(C)c1csc(Cl)[nH+]1	902.8
bromo	CC(C)c1csc(Br)n1	CC(C)c1csc(Br)[nH+]1	907.8
carboxy	CC(C)c1csc(C(=O)O)n1	CC(C)c1csc(C(=O)O)[nH+]1	910.0
carbamoyl	CC(C)c1csc(C(N)=O)n1	CC(C)c1csc(C(N)=O)[nH+]1	912.1
hydroxy	CC(C)c1csc(O)n1	CC(C)c1csc(O)[nH+]1	914.8
acetyl	CC(=O)c1nc(C(C)C)cs1	CC(=O)c1[nH+]c(C(C)C)cs1	917.2
H	CC(C)c1cscn1	CC(C)c1csc[nH+]1	923.8
mercapto	CC(C)c1csc(S)n1	CC(C)c1csc(S)[nH+]1	924.7
ethynyl	C#Cc1nc(C(C)C)cs1	C#Cc1[nH+]c(C(C)C)cs1	927.7
methoxycarbonyl	COC(=O)c1nc(C(C)C)cs1	COC(=O)c1[nH+]c(C(C)C)cs1	932.8
methoxy	COc1nc(C(C)C)cs1	COc1[nH+]c(C(C)C)cs1	937.2
acetoxy	CC(=O)Oc1nc(C(C)C)cs1	CC(=O)Oc1[nH+]c(C(C)C)cs1	937.6
vinyl	C=Cc1nc(C(C)C)cs1	C=Cc1[nH+]c(C(C)C)cs1	940.0
methylthio	CSc1nc(C(C)C)cs1	CSc1[nH+]c(C(C)C)cs1	942.9
hydroxymethyl	CC(C)c1csc(CO)n1	CC(C)c1csc(CO)[nH+]1	945.6
ethyl	CCc1nc(C(C)C)cs1	CCc1[nH+]c(C(C)C)cs1	947.9
cyclopropyl	CC(C)c1csc(C2CC2)n1	CC(C)c1csc(C2CC2)[nH+]1	948.6
amino	CC(C)c1csc(N)n1	CC(C)c1csc(N)[nH+]1	948.7
isopropyl	CC(C)c1csc(C(C)C)n1	CC(C)c1csc(C(C)C)[nH+]1	950.8
phenyl	CC(C)c1csc(-c2ccccc2)n1	CC(C)c1csc(-c2ccccc2)[nH+]1	951.5
acetamido	CC(=O)Nc1nc(C(C)C)cs1	CC(=O)Nc1[nH+]c(C(C)C)cs1	952.2
tert-butyl	CC(C)c1csc(C(C)(C)C)n1	CC(C)c1csc(C(C)(C)C)[nH+]1	956.1
benzyl	CC(C)c1csc(Cc2ccccc2)n1	CC(C)c1csc(Cc2ccccc2)[nH+]1	963.9
aminomethyl	CC(C)c1csc(CN)n1	CC(C)c1csc(CN)[nH+]1	966.2
dimethylamino	CC(C)c1csc(N(C)C)n1	CC(C)c1csc(N(C)C)[nH+]1	974.6